Computed bonds broken and formed (gas phase, 298.15 K, bond dissociation enthalpies in kcal/mol, ±0.7 kcal/mol)

CS(=O)(=O)c1cocc1Cc1ccccc1 + ClCl → O=S(=O)(CCl)c1cocc1Cc1ccccc1 + Cl; broken C-H in CS(=O)(=O)c1cocc1Cc1ccccc1 104.1, Cl-Cl in ClCl 57.8; formed C-Cl in O=S(=O)(CCl)c1cocc1Cc1ccccc1 82.9, H-Cl in Cl 103.0; ΔH 161.9 - 185.9 = -24.0 kcal/mol